Calculated geometry (isolated molecules, Å, at the energy minimum)

51
C18H27N5O
C -0.38 1.32 -1.71
C 1.82 0.14 1.99
H -1.26 0.18 2.13
C 0.66 -0.40 2.84
C -1.20 1.55 3.73
H -2.13 1.20 4.18
H 1.72 0.86 -1.65
C -1.29 2.57 2.55
H 0.49 -2.00 -4.15
H 1.34 1.54 -3.97
N 0.00 0.04 -4.48
N -2.60 -0.99 -1.14
C -0.47 0.62 2.74
H -1.13 0.52 0.03
H 1.62 0.07 4.73
C 0.47 1.62 0.60
H 2.47 -1.68 1.47
H 0.33 -1.32 2.34
C -1.87 -0.64 -2.21
C -0.38 -1.33 -4.25
H 2.86 -2.40 3.54
C 1.43 -0.80 4.09
C -1.70 0.85 -2.35
O 1.44 0.50 0.69
H 2.27 0.99 2.51
N -0.60 1.33 -0.27
C -1.27 -1.60 -3.05
H -0.93 -1.67 -5.13
N -2.82 -2.26 -0.83
H -1.10 -3.72 -3.32
C 1.12 0.51 -3.66
N 2.82 -0.91 2.03
H -1.71 1.13 -3.40
H -0.54 1.92 4.51
H -2.15 2.36 1.92
C -0.01 1.89 2.02
H 3.63 -0.88 3.98
H -2.51 1.33 -1.82
H 0.81 2.32 2.59
H 0.94 -1.56 4.69
H -2.53 -4.22 -1.33
H 1.03 2.47 0.19
H 0.24 0.16 -5.45
H -1.24 3.63 2.78
C 0.84 0.49 -2.16
C 2.78 -1.32 3.47
C -2.31 -3.20 -1.62
H 2.02 -0.09 -3.84
H 0.72 -0.54 -1.81
H -0.21 2.35 -2.03
C -1.52 -2.92 -2.73

Structure: c1cc2c(nn1)C[C@@H](N[C@@H]1O[C@@H]3NCC[C@H]3[C@H]3CC[C@@H]31)CCNC2

51
C18H27N5O
H -5.77 -1.96 2.28
H 4.99 0.37 2.30
C 1.80 1.27 -2.80
N -3.60 -3.19 -0.59
H 2.33 2.41 1.29
H -4.11 -0.04 2.49
H 1.24 1.05 -3.71
C -4.26 0.03 1.40
C -4.27 -1.39 0.86
H 4.72 -0.61 0.86
H 2.03 -0.83 -2.25
N 3.00 0.40 1.54
H 1.35 -0.80 0.05
C -1.16 -0.95 -0.20
N -0.32 -0.05 -0.98
H -1.39 1.67 0.79
H -0.38 -0.26 -1.97
C -1.32 -0.42 1.22
H 5.67 1.34 -0.18
H -3.71 1.89 0.83
H -1.99 1.22 2.40
C 1.98 0.14 -1.76
H -0.69 -1.95 -0.12
C 4.80 1.52 0.44
C -3.50 -1.91 -0.20
H 3.82 2.31 -3.01
H 4.18 -0.11 -1.38
H 4.98 2.41 1.04
C -1.99 0.94 1.33
C 3.42 0.66 -1.50
N -4.45 -4.03 -0.00
C 3.51 1.69 -0.37
H 3.72 0.66 -3.68
H 3.41 2.70 -0.77
H 1.39 2.16 -2.33
H 2.74 0.51 2.51
H -2.27 -1.70 -1.88
C -2.48 -1.13 -0.97
H -0.34 -0.34 1.67
C 3.35 1.33 -2.90
H -5.27 0.42 1.26
H -5.87 -4.31 1.44
O 1.16 1.23 0.24
C -5.14 -2.28 1.46
N -3.34 0.95 0.77
C 2.45 1.48 0.72
H -2.86 -0.15 -1.23
C 4.45 0.33 1.35
H -1.87 -1.17 1.81
C -5.20 -3.58 1.00
C 1.05 0.05 -0.57

Structure: c1cc2c(nn1)C[C@@H](N[C@@H]1O[C@H]3NCC[C@H]3[C@@H]3CC[C@@H]31)CCNC2

51
C17H27N3O3S
H -1.01 2.94 -0.79
C -0.58 -1.21 -1.00
H 1.23 0.90 -0.51
H -1.19 -1.32 -1.91
C 0.37 1.10 -2.46
H -2.70 -0.49 1.71
H 1.59 0.19 -3.99
H -2.09 1.84 1.40
H 0.91 2.36 1.49
H -0.35 3.58 1.52
O -2.59 -2.23 3.42
H 1.27 3.53 -1.89
N 0.81 -1.53 -1.30
O -0.58 5.42 -1.43
C -1.21 -4.09 1.54
C 0.85 -5.06 0.76
H 1.37 -5.83 0.22
H 1.39 5.77 -0.87
C 0.90 -3.02 2.05
H 0.27 5.28 0.39
C 0.26 1.20 -0.93
H 0.64 2.07 -2.89
H -0.33 5.35 -2.35
H 2.38 0.35 -2.43
N 1.17 -1.30 -2.66
C -1.06 1.56 1.68
H -1.09 -5.90 0.39
H 2.65 -4.01 1.29
C -0.48 -3.06 2.13
H 1.93 3.49 -0.27
H 1.44 -2.22 2.54
C -0.78 0.20 -0.41
H -0.60 0.84 -2.89
S -1.35 -1.74 2.91
H 0.21 -0.15 1.45
O -0.41 -1.07 3.76
C -0.54 -5.09 0.85
C 1.57 -4.03 1.36
C 1.44 0.10 -2.91
H -1.77 0.55 -0.73
C 1.01 3.65 -0.84
C -0.78 0.18 1.12
C 0.56 5.09 -0.64
H 0.39 -1.59 -3.25
H -1.02 1.53 2.76
C -0.04 2.62 -0.40
H -0.96 -1.94 -0.29
C -0.09 2.59 1.13
N -1.74 -0.80 1.64
H -2.29 -4.10 1.62
H 1.00 -2.50 -1.11

Structure: O=S(=O)(N[C@@H]1CC[C@@H](CCO)[C@@H]2CCNNC[C@H]21)c1ccccc1